Isomers, calculated (isolated molecules, 298.15 K)

C3BrF3N2S (±0.5 kcal/mol)

isomer	enthalpy above the lowest of these (kcal/mol)
FC(F)(F)c1nsc(Br)n1	0.0
FC(F)(F)c1nc(Br)ns1	1.8

C12H21NS2 (±0.2 kcal/mol)

isomer	enthalpy above the lowest of these (kcal/mol)
C1C[C@H]2C[C@H]3NCSC[C@@H]3C[C@H]2CCS1	0.0
C1C[C@H]2C[C@H]3CSCN[C@@H]3C[C@H]2CCS1	5.8
C1C[C@H]2C[C@H]3CSCN[C@H]3C[C@@H]2CCS1	7.1
C1C[C@H]2C[C@H]3CSCN[C@H]3C[C@H]2CCS1	10.1

C9H11BrO (±0.2 kcal/mol)

isomer	enthalpy above the lowest of these (kcal/mol)
Br[C@H]1CC[C@H](c2ccco2)C1	0.0
Br[C@H]1CC[C@@H](c2ccco2)C1	1.3

C7H8ClP (±0.4 kcal/mol)

isomer	enthalpy above the lowest of these (kcal/mol)
C[P@H]c1ccc(Cl)cc1	0.0
PCc1ccc(Cl)cc1	2.0
ClC[P@H]c1ccccc1	3.8

C14H21N3O3S (±0.3 kcal/mol)

isomer	enthalpy above the lowest of these (kcal/mol)
CC(=O)N[C@H]1CC[C@@H](S(=O)(=O)Nc2ccccc2)CCN1	0.0
CC(=O)N[C@H]1CC[C@H](S(=O)(=O)Nc2ccccc2)CCN1	0.9

C11H12N2O2 (±0.7 kcal/mol)

isomer	enthalpy above the lowest of these (kcal/mol)
CCc1nc2ccc(C(=O)OC)cc2[nH]1	0.0
CCc1nc2ccc(OC(C)=O)cc2[nH]1	2.0
CCc1ccc2nc(C(=O)OC)[nH]c2c1	5.1
COC(=O)c1ccc2c(CN)c[nH]c2c1	11.9
CC(=O)Oc1ccc2c(CN)c[nH]c2c1	13.7